Computed reaction enthalpies from bond strengths (isolated molecules, 298.15 K, bond dissociation enthalpies in kJ/mol, from a machine-learned potential, ±2 kJ/mol)

CSc1cnc(C(C)(C)C)cn1 + hydrogen bromide (Br) → bromomethane (CBr) + CSc1cnc(C(C)C)cn1: ΔH 27.6 kJ/mol
  broken: C-C in CSc1cnc(C(C)(C)C)cn1 314.4, Br-H in hydrogen bromide (Br) 364.7
  formed: C-Br in bromomethane (CBr) 293.5, C-H in CSc1cnc(C(C)C)cn1 358.0